Relaxed molecules: calculated positions (Å); atoms in no particular order

atom x y z
O1 -0.094 0.701 3.584
H2 -1.852 -0.493 3.548
C3 0.383 1.183 -2.228
C4 -0.195 -1.019 -1.331
H5 2.954 -2.505 -1.473
H6 1.643 -2.449 -2.773
H7 -0.904 2.195 2.315
H8 -2.043 1.174 4.295
H9 0.095 2.230 -2.163
H10 1.468 1.106 -2.105
C11 1.178 -1.496 -0.953
H12 -0.412 -1.312 -2.360
H13 -0.459 2.069 0.003
N14 -0.350 0.422 -1.235
C15 -0.636 0.356 1.195
C16 -0.465 0.984 0.018
H17 0.124 0.818 -3.221
H18 -0.611 -0.722 1.284
H19 1.527 -1.232 0.039
C20 -0.853 1.117 2.430
H21 -0.953 -1.477 -0.694
C22 1.968 -2.183 -1.775
C23 -1.513 0.535 3.600

SMILES: C=CCN(C)/C=C/[C@H]1CO1

---

atom x y z
C1 -1.502 -0.058 -0.111
C2 3.068 1.155 0.696
C3 -0.183 -0.550 0.496
N4 0.853 0.292 0.317
H5 2.038 -0.186 1.981
F6 -1.594 -1.883 -1.612
N7 -1.284 1.002 -1.074
O8 -0.098 -1.597 1.110
H9 -2.097 0.337 0.716
H10 4.073 1.027 1.129
C11 -2.300 -1.225 -0.685
H12 -2.157 1.453 -1.308
O13 2.769 2.160 0.098
F14 -2.701 -2.091 0.232
C15 2.127 0.007 0.908
H16 -0.897 0.629 -1.933
H17 2.577 -0.896 0.481
F18 -3.401 -0.755 -1.296
H19 0.710 1.177 -0.145

SMILES: N[C@H](C(=O)NCC=O)C(F)(F)F

---

atom x y z
C1 -1.172 2.139 2.387
H2 3.241 -0.539 -0.438
H3 -0.210 1.283 -1.991
H4 0.104 -4.003 -1.370
C5 -2.450 1.645 2.191
C6 -2.874 1.159 0.969
C7 0.382 -1.858 0.749
O8 2.346 1.151 0.010
H9 -0.882 2.509 3.358
H10 0.717 2.512 1.448
H11 -3.879 0.781 0.860
P12 0.112 -1.616 -1.047
H13 -2.286 0.773 -1.052
C14 -0.684 1.659 0.063
C15 1.623 -0.561 -1.431
O16 2.837 -1.157 -1.066
C17 0.777 -3.202 -1.679
C18 0.289 1.649 -1.095
H19 1.588 -0.407 -2.518
H20 0.659 2.657 -1.286
H21 1.425 -2.087 0.967
C22 -0.290 2.143 1.313
C23 1.492 0.791 -0.777
H24 1.778 -3.396 -1.296
H25 0.077 -0.967 1.298
H26 -0.242 -2.688 1.080
H27 0.801 -3.184 -2.768
F28 -3.308 1.643 3.224
C29 -1.977 1.167 -0.095

SMILES: CP(C)[C@H](O)C(=O)Cc1ccc(F)cc1